Conformers (calculated, gas phase, atoms numbered as in the SMILES, hydrogens last, machine-learned potential, ±0.4 kJ/mol)

O=C(N[C@@H]1CCNCN1)[C@@H](O)C[C@H]1COCC[C@H]1NO

conformer  shape                                                                                                                                                                                                                      relative energy (kJ/mol)
1          O1-C2-N3-C4 -1°; C2-N3-C4-C5 -175°; O1-C2-C10-O11 -168°; C2-C10-O11-H32 83°; C2-C10-C12-C13 -77°; hydrogen bond O11-H···O15 1.76 Å; hydrogen bond N19-H···O1 2.01 Å                                                        0.0
2          O1-C2-N3-C4 5°; C2-N3-C4-C5 -146°; O1-C2-C10-O11 -1°; C2-C10-O11-H32 -3°; C2-C10-C12-C13 -46°; N3 on C4 axial; C12 on C13 equatorial; N19 on C18 axial; hydrogen bond O11-H···O1 1.95 Å; hydrogen bond N19-H···O11 2.18 Å  2.5
3          O1-C2-N3-C4 8°; C2-N3-C4-C5 -72°; O1-C2-C10-O11 -17°; C2-C10-O11-H32 58°; C2-C10-C12-C13 -79°; hydrogen bond N19-H···O15 2.26 Å; hydrogen bond O20-H···O1 1.92 Å                                                           12.6
4          O1-C2-N3-C4 -3°; C2-N3-C4-C5 -175°; O1-C2-C10-O11 176°; C2-C10-O11-H32 146°; C2-C10-C12-C13 157°; hydrogen bond O11-H···O15 1.93 Å                                                                                         16.3
5          O1-C2-N3-C4 8°; C2-N3-C4-C5 -73°; O1-C2-C10-O11 159°; C2-C10-O11-H32 -71°; C2-C10-C12-C13 56°; hydrogen bond N19-H···O15 2.27 Å                                                                                            24.8

O=C(N[C@@H]1CCNCN1)[C@H](O)C[C@@H]1COCC[C@H]1NO

conformer  shape                                                                                                                                                                                        relative energy (kJ/mol)
1          O1-C2-N3-C4 -167°; C2-N3-C4-C5 -167°; O1-C2-C10-O11 18°; C2-C10-O11-H32 -14°; C2-C10-C12-C13 173°; N3 on C4 equatorial; C12 on C13 axial; N19 on C18 axial; hydrogen bond O11-H···O1 1.99 Å  0.0
2          O1-C2-N3-C4 7°; C2-N3-C4-C5 -71°; O1-C2-C10-O11 -151°; C2-C10-O11-H32 78°; C2-C10-C12-C13 -48°; N3 on C4 equatorial; C12 on C13 axial; N19 on C18 axial                                      7.3
3          O1-C2-N3-C4 4°; C2-N3-C4-C5 -139°; O1-C2-C10-O11 -179°; C2-C10-O11-H32 161°; C2-C10-C12-C13 178°; hydrogen bond O11-H···O20 1.99 Å                                                           11.3
4          O1-C2-N3-C4 1°; C2-N3-C4-C5 -82°; O1-C2-C10-O11 10°; C2-C10-O11-H32 -6°; C2-C10-C12-C13 -173°; hydrogen bond O11-H···O1 1.94 Å                                                               16.6
5          O1-C2-N3-C4 7°; C2-N3-C4-C5 -71°; O1-C2-C10-O11 -166°; C2-C10-O11-H32 84°; C2-C10-C12-C13 -169°; hydrogen bond N19-H···O15 2.29 Å                                                            21.8

CC(=O)OC(=O)CB(O)O

conformer  shape                                                                                                                        relative energy (kJ/mol)
1          C1-C2-O4-C5 176°; C2-O4-C5-O6 123°; O4-C5-C7-B8 122°; C5-C7-B8-O9 125°; C7-B8-O9-H16 179°; hydrogen bond O10-H···O3 1.87 Å   0.0
2          C1-C2-O4-C5 -148°; C2-O4-C5-O6 25°; O4-C5-C7-B8 -151°; C5-C7-B8-O9 -18°; C7-B8-O9-H16 2°; hydrogen bond O9-H···O6 1.95 Å     1.2
3          C1-C2-O4-C5 170°; C2-O4-C5-O6 138°; O4-C5-C7-B8 -144°; C5-C7-B8-O9 162°; C7-B8-O9-H16 178°; hydrogen bond O10-H···O6 1.96 Å  1.6